Geometry and vibrations of O=C([C@@H]1CS[C@H](/C=C\NO)C1)N(CO)c1nnon1, C9H13N5O4S (computed, gas phase, Å, at the energy minimum)

32
O=C([C@@H]1CS[C@H](/C=C\NO)C1)N(CO)c1nnon1
O 0.564 1.687 1.083
C 1.118 0.805 0.457
C 0.346 -0.308 -0.212
C -0.363 0.205 -1.469
S -1.667 -1.014 -1.823
C -1.598 -1.792 -0.146
C -2.948 -2.102 0.424
C -3.959 -1.234 0.569
N -3.911 0.119 0.227
O -5.230 0.602 -0.029
C -0.764 -0.825 0.697
N 2.512 0.799 0.408
C 3.177 1.840 1.207
O 3.023 3.107 0.651
C 3.251 0.150 -0.553
N 4.565 -0.219 -0.324
N 4.974 -0.791 -1.362
O 3.941 -0.818 -2.281
N 2.859 -0.187 -1.748
H 1.006 -1.129 -0.489
H 0.310 0.272 -2.319
H -0.805 1.181 -1.271
H -1.048 -2.724 -0.270
H -3.111 -3.107 0.784
H -4.890 -1.534 1.028
H -3.385 0.249 -0.635
H -5.302 1.351 0.568
H -1.380 0.010 1.031
H -0.371 -1.334 1.578
H 4.235 1.610 1.230
H 2.751 1.781 2.205
H 2.101 3.350 0.782

Vibrational wavenumbers, cm⁻¹: 24, 30, 37, 50, 73, 76, 101, 116, 136, 150, 169, 187, 234, 260, 278, 316, 328, 356, 360, 438, 450, 462, 494, 519, 531, 538, 615, 634, 653, 706, 716, 742, 760, 765, 772, 825, 841, 890, 907, 938, 952, 955, 993, 1013, 1036, 1051, 1055, 1062, 1067, 1096, 1108, 1118, 1146, 1170, 1222, 1243, 1259, 1275, 1282, 1294, 1300, 1333, 1372, 1377, 1382, 1410, 1422, 1427, 1452, 1482, 1490, 1503, 1505, 1513, 1623, 1695, 1739, 3058, 3064, 3068, 3090, 3097, 3119, 3142, 3177, 3192, 3215, 3428, 3798, 3828
Zero-point energy: 153.2 kcal/mol
Entropy at 298.15 K (vibrations below 60 cm^-1 counted as 60): 583.9 J/(mol K)
Rotational constants (GHz): 0.666, 0.175, 0.153